Bond dissociation enthalpies (computed, isolated molecules, 298.15 K, machine-learned potential, ±0.02 eV)

**O=Cc1cc2ccc(F)cc2o1**

{"bond": "C-H", "radicals_formed": "O=[C]c1cc2ccc(F)cc2o1 + [H]", "bond_dissociation_enthalpy_ev": 3.963}
{"bond": "C-C", "radicals_formed": "[CH]=O + Fc1ccc2c[c]oc2c1", "bond_dissociation_enthalpy_ev": 4.573}
{"bond": "C-H", "radicals_formed": "O=Cc1cc2[c]cc(F)cc2o1 + [H]", "bond_dissociation_enthalpy_ev": 4.953}
{"bond": "C-H", "radicals_formed": "O=Cc1cc2c[c]c(F)cc2o1 + [H]", "bond_dissociation_enthalpy_ev": 5.023}
{"bond": "C-H", "radicals_formed": "O=Cc1cc2ccc(F)[c]c2o1 + [H]", "bond_dissociation_enthalpy_ev": 5.121}
{"bond": "C-H", "radicals_formed": "O=Cc1[c]c2ccc(F)cc2o1 + [H]", "bond_dissociation_enthalpy_ev": 5.244}
{"bond": "C-F", "radicals_formed": "O=Cc1cc2cc[c]cc2o1 + [F]", "bond_dissociation_enthalpy_ev": 5.466}

**CC(=O)Nc1cccc2cc(CN)[nH]c12**

{"bond": "C-N", "radicals_formed": "[CH2]c1cc2cccc(NC(C)=O)c2[nH]1 + [NH2]", "bond_dissociation_enthalpy_ev": 3.091}
{"bond": "C-N", "radicals_formed": "C[C]=O + [NH]c1cccc2cc(CN)[nH]c12", "bond_dissociation_enthalpy_ev": 3.444}
{"bond": "C-H", "radicals_formed": "CC(=O)Nc1cccc2cc([CH]N)[nH]c12 + [H]", "bond_dissociation_enthalpy_ev": 3.503}
{"bond": "C-C", "radicals_formed": "[CH3] + NCc1cc2cccc(N[C]=O)c2[nH]1", "bond_dissociation_enthalpy_ev": 3.856}
{"bond": "N-H", "radicals_formed": "CC(=O)Nc1cccc2c1[N]C(CN)=C2 + [H]", "bond_dissociation_enthalpy_ev": 3.900}
{"bond": "N-H", "radicals_formed": "CC(=O)[N]c1cccc2cc(CN)[nH]c12 + [H]", "bond_dissociation_enthalpy_ev": 3.988}
{"bond": "C-H", "radicals_formed": "[CH2]C(=O)Nc1cccc2cc(CN)[nH]c12 + [H]", "bond_dissociation_enthalpy_ev": 4.246}
{"bond": "N-H", "radicals_formed": "CC(=O)Nc1cccc2cc(C[NH])[nH]c12 + [H]", "bond_dissociation_enthalpy_ev": 4.376}
{"bond": "C-C", "radicals_formed": "CC(=O)Nc1cccc2c[c][nH]c12 + [CH2]N", "bond_dissociation_enthalpy_ev": 4.480}
{"bond": "C-N", "radicals_formed": "CC([NH])=O + NCc1cc2ccc[c]c2[nH]1", "bond_dissociation_enthalpy_ev": 4.858}
{"bond": "C-H", "radicals_formed": "CC(=O)Nc1c[c]cc2cc(CN)[nH]c12 + [H]", "bond_dissociation_enthalpy_ev": 4.909}
{"bond": "C-H", "radicals_formed": "CC(=O)Nc1[c]ccc2cc(CN)[nH]c12 + [H]", "bond_dissociation_enthalpy_ev": 4.915}
{"bond": "C-H", "radicals_formed": "CC(=O)Nc1cc[c]c2cc(CN)[nH]c12 + [H]", "bond_dissociation_enthalpy_ev": 4.922}
{"bond": "C-H", "radicals_formed": "CC(=O)Nc1cccc2[c]c(CN)[nH]c12 + [H]", "bond_dissociation_enthalpy_ev": 5.194}

**Fc1ccc(Cc2ccccc2)nc1**

{"bond": "C-H", "radicals_formed": "Fc1ccc([CH]c2ccccc2)nc1 + [H]", "bond_dissociation_enthalpy_ev": 3.553}
{"bond": "C-C", "radicals_formed": "Fc1cc[c]nc1 + [CH2]c1ccccc1", "bond_dissociation_enthalpy_ev": 3.824}
{"bond": "C-C", "radicals_formed": "[CH2]c1ccc(F)cn1 + [c]1ccccc1", "bond_dissociation_enthalpy_ev": 3.982}
{"bond": "C-H", "radicals_formed": "Fc1[c]nc(Cc2ccccc2)cc1 + [H]", "bond_dissociation_enthalpy_ev": 4.686}
{"bond": "C-H", "radicals_formed": "Fc1ccc(Cc2[c]cccc2)nc1 + [H]", "bond_dissociation_enthalpy_ev": 4.876}
{"bond": "C-H", "radicals_formed": "Fc1ccc(Cc2c[c]ccc2)nc1 + [H]", "bond_dissociation_enthalpy_ev": 4.879}
{"bond": "C-H", "radicals_formed": "Fc1c[c]c(Cc2ccccc2)nc1 + [H]", "bond_dissociation_enthalpy_ev": 4.893}
{"bond": "C-H", "radicals_formed": "Fc1ccc(Cc2cc[c]cc2)nc1 + [H]", "bond_dissociation_enthalpy_ev": 4.896}
{"bond": "C-H", "radicals_formed": "Fc1[c]cc(Cc2ccccc2)nc1 + [H]", "bond_dissociation_enthalpy_ev": 4.964}
{"bond": "C-F", "radicals_formed": "[F] + [c]1ccc(Cc2ccccc2)nc1", "bond_dissociation_enthalpy_ev": 5.445}

**CSc1cc(SC)on1**

{"bond": "C-S", "radicals_formed": "CSc1cc([S])on1 + [CH3]", "bond_dissociation_enthalpy_ev": 2.870}
{"bond": "C-S", "radicals_formed": "[CH3] + CSc1cc([S])no1", "bond_dissociation_enthalpy_ev": 3.145}
{"bond": "C-S", "radicals_formed": "C[S] + CSc1c[c]no1", "bond_dissociation_enthalpy_ev": 3.966}
{"bond": "C-S", "radicals_formed": "CSc1c[c]on1 + C[S]", "bond_dissociation_enthalpy_ev": 3.997}
{"bond": "C-H", "radicals_formed": "[CH2]Sc1cc(SC)no1 + [H]", "bond_dissociation_enthalpy_ev": 4.143}
{"bond": "C-H", "radicals_formed": "[CH2]Sc1cc(SC)on1 + [H]", "bond_dissociation_enthalpy_ev": 4.156}
{"bond": "C-H", "radicals_formed": "CSc1[c]c(SC)on1 + [H]", "bond_dissociation_enthalpy_ev": 5.281}